**Computed tautomeric equilibria (gas phase, 298.15 K, ±1.4 to 3 kJ/mol)**

{"tautomer_a": "NCCC(=O)Nc1cccc(S)c1", "tautomer_b": "NCC=C(O)N=C1CC=CC(=S)C1", "delta_h_a_to_b_kj_per_mol": 197, "delta_g_a_to_b_kj_per_mol": 198}
{"tautomer_a": "NCCC(=O)Nc1cccc(S)c1", "tautomer_b": "NCC=C(O)N=C1C=CCC(=S)C1", "delta_h_a_to_b_kj_per_mol": 201, "delta_g_a_to_b_kj_per_mol": 202}
{"tautomer_a": "NCCC(=O)Nc1cccc(S)c1", "tautomer_b": "NCCC(=O)N=C1C=CCC(=S)C1", "delta_h_a_to_b_kj_per_mol": 147, "delta_g_a_to_b_kj_per_mol": 146}
{"tautomer_a": "NCCC(=O)Nc1cccc(S)c1", "tautomer_b": "NCCC(=O)NC1=CC(=S)CC=C1", "delta_h_a_to_b_kj_per_mol": 93, "delta_g_a_to_b_kj_per_mol": 92}
{"tautomer_a": "CC(=O)OC(COC(F)(F)F)c1ccc(C)cc1", "tautomer_b": "C=C(O)OC(COC(F)(F)F)c1ccc(C)cc1", "delta_h_a_to_b_kj_per_mol": 113, "delta_g_a_to_b_kj_per_mol": 116}
{"tautomer_a": "CC(C)(C)C=NC(=O)CCCl", "tautomer_b": "CC(C)(C)C=NC(O)=CCCl", "delta_h_a_to_b_kj_per_mol": 56, "delta_g_a_to_b_kj_per_mol": 57}
{"tautomer_a": "NCNC(=O)CBr", "tautomer_b": "NCNC(O)=CBr", "delta_h_a_to_b_kj_per_mol": 97, "delta_g_a_to_b_kj_per_mol": 101}
{"tautomer_a": "NCNC(=O)CBr", "tautomer_b": "NCN=C(O)CBr", "delta_h_a_to_b_kj_per_mol": 55, "delta_g_a_to_b_kj_per_mol": 57}
{"tautomer_a": "COC(=O)CP(=O)(OC)OC", "tautomer_b": "COC(O)=CP(=O)(OC)OC", "delta_h_a_to_b_kj_per_mol": 49, "delta_g_a_to_b_kj_per_mol": 52}
{"tautomer_a": "O=C1CC(C(F)F)N1", "tautomer_b": "OC1=CC(C(F)F)N1", "delta_h_a_to_b_kj_per_mol": 127, "delta_g_a_to_b_kj_per_mol": 128}
{"tautomer_a": "O=C1CC(C(F)F)N1", "tautomer_b": "OC1=NC(C(F)F)C1", "delta_h_a_to_b_kj_per_mol": 63, "delta_g_a_to_b_kj_per_mol": 65}
{"tautomer_a": "CC(=O)NN1CCC(CN)CC1", "tautomer_b": "CC(O)=NN1CCC(CN)CC1", "delta_h_a_to_b_kj_per_mol": 37, "delta_g_a_to_b_kj_per_mol": 39}
{"tautomer_a": "CC(=O)NN1CCC(CN)CC1", "tautomer_b": "C=C(O)NN1CCC(CN)CC1", "delta_h_a_to_b_kj_per_mol": 88, "delta_g_a_to_b_kj_per_mol": 92}
{"tautomer_a": "O=C1CC([N+](=O)[O-])CN1[N+](=O)[O-]", "tautomer_b": "O=[N+]([O-])N1CC(=[N+]([O-])O)C=C1O", "delta_h_a_to_b_kj_per_mol": 75, "delta_g_a_to_b_kj_per_mol": 76}
{"tautomer_a": "O=C1CC([N+](=O)[O-])CN1[N+](=O)[O-]", "tautomer_b": "O=C1CC(=[N+]([O-])O)CN1[N+](=O)[O-]", "delta_h_a_to_b_kj_per_mol": 42, "delta_g_a_to_b_kj_per_mol": 40}
{"tautomer_a": "O=C1CC([N+](=O)[O-])CN1[N+](=O)[O-]", "tautomer_b": "O=[N+]([O-])C1C=C(O)N([N+](=O)[O-])C1", "delta_h_a_to_b_kj_per_mol": 48, "delta_g_a_to_b_kj_per_mol": 50}